**Isomers (calculated, gas phase, 298.15 K)**

**C7H10O3 (±0.8 kJ/mol)**

isomer: enthalpy above the lowest of these (kJ/mol)
O=C(O)/C=C(/CO)C1CC1: 6
O=C(O)/C=C(\CO)C1CC1: 0

**C16H21NO2S (±1.3 kJ/mol)**

C=C(O[C@@H]1CCC[C@@H]1C(N)=O)c1ccc(C)c(SC)c1: 1
C=C(O[C@@H]1CCC[C@H]1C(N)=O)c1ccc(C)c(SC)c1: 0

**C17H22N3OP (±1.3 kJ/mol)**

CP(C)c1nc(C[C@@H]2CCO[C@H]3CC[C@H]23)nc2cccnc12: 37
CP(C)c1nc(C[C@@H]2CCO[C@@H]3CC[C@@H]23)nc2cccnc12: 31
CP(C)c1nc(C[C@@H]2CCO[C@H]3CC[C@@H]23)nc2cccnc12: 3
CP(C)c1nc(C[C@@H]2CCO[C@@H]3CC[C@H]23)nc2cccnc12: 0

**C15H18O (±3 kJ/mol)**

C=C[C@@H]1C=CCC[C@H]1c1ccc(OC)cc1: 113
COC[C@H]1C=C[C@@H](Cc2ccccc2)C=C1: 110
COC[C@H]1C=C[C@@H](c2ccc(C)cc2)C=C1: 108
C=CC[C@@H]1CCC=C[C@H]1Oc1ccccc1: 105
C=CC[C@@H]1C=CCC[C@H]1Oc1ccccc1: 100
CC[C@H]1C=C[C@@H](c2ccc(OC)cc2)C=C1: 99
OCC[C@H]1C=C[C@@H](Cc2ccccc2)C=C1: 72
CC(=O)C[C@@H]1CCC=C[C@H]1c1ccccc1: 0

**C8H9N (±0.8 kJ/mol)**

C#C/C=C/C=C\C=C/N: 7
C#C/C=C/C=C\C=C\N: 5
C#C/C=C/C=C/C=C\N: 2
C#C/C=C/C=C/C=C/N: 0

**C6H9NOS (±1.7 kJ/mol)**

C#CC/C(=N\C)[S@@](C)=O: 123
C#CC/N=C(\CS)OC: 58
C#CCC(=S)OCCN: 39
CC#CCC(=S)OCN: 0